Reaction enthalpies from bond strengths (computed, gas phase, 298.15 K, bond dissociation enthalpies in kcal/mol, ±0.5 kcal/mol)

2-cyanofuran (N#Cc1ccco1) + hydrogen peroxide (OO) → water (O) + N#Cc1ccc(O)o1: ΔH -67.6 kcal/mol
  broken: H-C in 2-cyanofuran (N#Cc1ccco1) 120.5, O-O in hydrogen peroxide (OO) 50.1
  formed: H-O in water (O) 118.6, C-O in N#Cc1ccc(O)o1 119.6

NC=CC=CO + bromine (BrBr) → OC=CC=CBr + NBr: ΔH 18.2 kcal/mol
  broken: C-N in NC=CC=CO 105.7, Br-Br in bromine (BrBr) 46.0
  formed: C-Br in OC=CC=CBr 81.4, N-Br in NBr 52.1

[N-]=[N+]=NC(=O)C=CCl + water (O) → OC=CCl + [N-]=[N+]=NC=O: ΔH 14.1 kcal/mol
  broken: C-C in [N-]=[N+]=NC(=O)C=CCl 102.3, O-H in water (O) 118.6
  formed: C-O in OC=CCl 111.9, C-H in [N-]=[N+]=NC=O 94.9

CN(C)CC(=O)CCN + bromine (BrBr) → CN(C)CC(=O)CBr + NCBr: ΔH -7.8 kcal/mol
  broken: C-C in CN(C)CC(=O)CCN 76.7, Br-Br in bromine (BrBr) 46.0
  formed: C-Br in CN(C)CC(=O)CBr 62.4, C-Br in NCBr 68.1

CC(=O)c1cn[nH]c1 + hydrogen peroxide (OO) → O=C(O)c1cn[nH]c1 + methanol (CO): ΔH -65.8 kcal/mol
  broken: C-C in CC(=O)c1cn[nH]c1 85.5, O-O in hydrogen peroxide (OO) 50.1
  formed: C-O in O=C(O)c1cn[nH]c1 109.6, C-O in methanol (CO) 91.8